Calculated positions (Å), relaxed molecules. Atoms in the order of the SMILES, hydrogens last

NCCCCOO

Bonds of each atom but hydrogen, with their lengths:
N1: C2 1.463, H8 1.012, H9 1.010
C2: N1 1.463, C3 1.520, H10 1.091, H11 1.095
C3: C2 1.520, C4 1.522, H12 1.091, H13 1.096
C4: C3 1.522, C5 1.512, H14 1.090, H15 1.092
C5: C4 1.512, O6 1.422, H16 1.090, H17 1.094
O6: C5 1.422, O7 1.451
O7: O6 1.451, H18 0.964

Angles: N1–C2–C3 110°, C2–C3–C4 112°, C3–C4–C5 113°, C4–C5–O6 107°, C5–O6–O7 106°

atom x y z
N1 0.270 -2.138 1.624
C2 0.774 -1.868 0.277
C3 0.666 -0.386 -0.044
C4 -0.776 0.102 -0.065
C5 -0.905 1.592 -0.288
O6 -0.392 1.859 -1.587
O7 -0.583 3.280 -1.810
H8 0.896 -1.741 2.313
H9 0.241 -3.132 1.800
H10 0.158 -2.431 -0.426
H11 1.809 -2.194 0.132
H12 1.140 -0.191 -1.007
H13 1.229 0.183 0.704
H14 -1.253 -0.141 0.884
H15 -1.333 -0.422 -0.845
H16 -1.946 1.913 -0.243
H17 -0.329 2.154 0.453
H18 0.336 3.563 -1.874

C#CC/C(O)=C/C(=O)CP(C)C

Bonds of each atom but hydrogen, with their lengths:
C1: C2 1.205, H13 1.061
C2: C1 1.205, C3 1.457
C3: C2 1.457, C4 1.501, H14 1.092, H15 1.092
C4: C3 1.501, O5 1.326, C6 1.358
O5: C4 1.326, H16 0.996
C6: C4 1.358, C7 1.447, H17 1.077
C7: C6 1.447, O8 1.243, C9 1.494
O8: C7 1.243
C9: C7 1.494, P10 1.867, H18 1.090, H19 1.090
P10: C9 1.867, C11 1.838, C12 1.832
C11: P10 1.838, H20 1.090, H21 1.089, H22 1.090
C12: P10 1.832, H23 1.091, H24 1.089, H25 1.088

Double bonds: C4=C6, C7=O8
Triple bond: C1#C2

Angles: C1–C2–C3 180°, C2–C3–C4 115°, C3–C4–O5 112°, C3–C4–C6 125°, O5–C4–C6 123°, C4–C6–C7 120°, C6–C7–O8 121°, C6–C7–C9 119°, O8–C7–C9 120°, C7–C9–P10 114°, C9–P10–C11 102°, C9–P10–C12 101°, C11–P10–C12 99°

atom x y z
C1 -0.106 2.885 -3.037
C2 0.832 2.290 -2.571
C3 1.972 1.575 -2.012
C4 1.709 0.895 -0.700
O5 2.783 0.262 -0.248
C6 0.524 0.910 -0.037
C7 0.389 0.216 1.226
O8 1.341 -0.404 1.730
C9 -0.941 0.220 1.906
P10 -2.017 -1.253 1.509
C11 -1.924 -1.306 -0.326
C12 -0.878 -2.631 1.909
H13 -0.927 3.413 -3.453
H14 2.320 0.814 -2.713
H15 2.811 2.259 -1.866
H16 2.504 -0.144 0.618
H17 -0.310 1.446 -0.458
H18 -0.791 0.197 2.985
H19 -1.515 1.109 1.645
H20 -2.486 -2.178 -0.660
H21 -0.905 -1.376 -0.705
H22 -2.401 -0.422 -0.748
H23 -1.360 -3.563 1.610
H24 -0.713 -2.667 2.985
H25 0.086 -2.546 1.411

C=C(CO/C=C\C(F)F)[Si](C)(C)C

Bonds of each atom but hydrogen, with their lengths:
C1: C2 1.339, H14 1.082, H15 1.086
C2: C1 1.339, C3 1.504, Si10 1.884
C3: C2 1.504, O4 1.434, H16 1.089, H17 1.093
O4: C3 1.434, C5 1.354
C5: O4 1.354, C6 1.333, H18 1.083
C6: C5 1.333, C7 1.480, H19 1.079
C7: C6 1.480, F8 1.363, F9 1.367, H20 1.087
F8: C7 1.363
F9: C7 1.367
Si10: C2 1.884, C11 1.868, C12 1.864, C13 1.868
C11: Si10 1.868, H21 1.090, H22 1.090, H23 1.090
C12: Si10 1.864, H24 1.092, H25 1.092, H26 1.090
C13: Si10 1.868, H27 1.091, H28 1.090, H29 1.091

Double bonds: C1=C2, C5=C6

Angles: C1–C2–C3 119°, C1–C2–Si10 122°, C3–C2–Si10 119°, C2–C3–O4 112°, C3–O4–C5 114°, O4–C5–C6 122°, C5–C6–C7 123°, C6–C7–F8 110°, C6–C7–F9 110°, F8–C7–F9 106°, C2–Si10–C11 108°, C2–Si10–C12 111°, C2–Si10–C13 108°, C11–Si10–C12 109°, C11–Si10–C13 110°, C12–Si10–C13 110°

atom x y z
C1 -0.829 -2.616 0.338
C2 -0.725 -1.378 -0.162
C3 -1.894 -0.442 -0.024
O4 -1.506 0.833 0.505
C5 -1.165 0.813 1.815
C6 -0.740 1.900 2.458
C7 -0.589 3.216 1.797
F8 -1.266 4.175 2.490
F9 0.722 3.603 1.801
Si10 0.812 -0.787 -1.078
C11 1.790 -2.283 -1.620
C12 1.872 0.279 0.024
C13 0.245 0.195 -2.563
H14 -0.038 -3.346 0.230
H15 -1.720 -2.944 0.866
H16 -2.320 -0.209 -0.999
H17 -2.679 -0.872 0.604
H18 -1.257 -0.144 2.314
H19 -0.487 1.834 3.505
H20 -0.938 3.228 0.768
H21 2.162 -2.851 -0.767
H22 2.655 -1.968 -2.204
H23 1.192 -2.952 -2.239
H24 2.784 0.570 -0.501
H25 2.166 -0.258 0.928
H26 1.358 1.189 0.332
H27 -0.341 1.062 -2.255
H28 1.101 0.559 -3.131
H29 -0.368 -0.410 -3.233